## Enthalpies of homolysis, calculated (isolated molecules, 298.15 K, ±0.5 kcal/mol)

### O=CCOC(=O)C(O)C(F)(F)F

bond,radicals formed,enthalpy of homolysis (kcal/mol)
C-F,O=CCOC(=O)C(O)[C](F)F + [F] (fluorine atom),126.8
O-H,[O]C(C(=O)OCC=O)C(F)(F)F + [H] (hydrogen atom),112.3
C-O,[O]CC=O + O=[C]C(O)C(F)(F)F,101.9
C-O,O=CCOC(=O)[CH]C(F)(F)F + [OH] (hydroxyl radical),94.0
C-H,O=C[CH]OC(=O)C(O)C(F)(F)F + [H] (hydrogen atom),91.4
C-H,O=[C]COC(=O)C(O)C(F)(F)F + [H] (hydrogen atom),90.1
C-C,O=[C]OCC=O + O[CH]C(F)(F)F,88.6
C-H,O=CCOC(=O)[C](O)C(F)(F)F + [H] (hydrogen atom),88.3
C-O,[CH2]C=O + [O]C(=O)C(O)C(F)(F)F,83.9
C-C,[CH]=O (formyl radical) + [CH2]OC(=O)C(O)C(F)(F)F,81.4
C-C,O=CCOC(=O)[CH]O + F[C](F)F,80.3

### O=CCOC(=O)C(O)C=O

bond,radicals formed,enthalpy of homolysis (kcal/mol)
O-H,[O]C(C=O)C(=O)OCC=O + [H] (hydrogen atom),110.1
C-O,[O]CC=O + O=[C]C(O)C=O,99.8
C-H,O=[C]C(O)C(=O)OCC=O + [H] (hydrogen atom),91.5
C-H,O=C[CH]OC(=O)C(O)C=O + [H] (hydrogen atom),90.4
C-H,O=[C]COC(=O)C(O)C=O + [H] (hydrogen atom),90.2
C-O,O=C[CH]C(=O)OCC=O + [OH] (hydroxyl radical),85.7
C-O,[CH2]C=O + [O]C(=O)C(O)C=O,82.2
C-C,[CH]=O (formyl radical) + [CH2]OC(=O)C(O)C=O,81.9
C-H,O=CCOC(=O)[C](O)C=O + [H] (hydrogen atom),76.6
C-C,O=[C]OCC=O + O=C[CH]O,72.0
C-C,O=CCOC(=O)[CH]O + [CH]=O (formyl radical),66.4